Effects of one substituent, calculated (isolated molecules, 298.15 K, ±0.5 kcal/mol)

Bond dissociation enthalpy

{"substituent": "H", "molecule": "CC(N)(O)c1ccc(N)cc1", "product": "C[C](N)c1ccc(N)cc1 + [OH]", "bond_dissociation_enthalpy_kcal_per_mol": 85.1}
{"substituent": "2-thienyl", "molecule": "Nc1ccc(C(N)(O)Cc2cccs2)cc1", "product": "N[C](Cc1cccs1)c1ccc(N)cc1 + [OH]", "bond_dissociation_enthalpy_kcal_per_mol": 85.5}
{"substituent": "fluoro", "molecule": "Nc1ccc(C(N)(O)CF)cc1", "product": "N[C](CF)c1ccc(N)cc1 + [OH]", "bond_dissociation_enthalpy_kcal_per_mol": 86.0}
{"substituent": "formyl", "molecule": "Nc1ccc(C(N)(O)CC=O)cc1", "product": "N[C](CC=O)c1ccc(N)cc1 + [OH]", "bond_dissociation_enthalpy_kcal_per_mol": 86.1}
{"substituent": "hydroxy", "molecule": "Nc1ccc(C(N)(O)CO)cc1", "product": "N[C](CO)c1ccc(N)cc1 + [OH]", "bond_dissociation_enthalpy_kcal_per_mol": 86.7}
{"substituent": "aminomethyl", "molecule": "NCCC(N)(O)c1ccc(N)cc1", "product": "NCC[C](N)c1ccc(N)cc1 + [OH]", "bond_dissociation_enthalpy_kcal_per_mol": 87.2}

{"substituent": "bromo", "molecule": "CS(=O)(=O)CCCCBr", "product": "[CH2]CS(C)(=O)=O + [CH2]CBr", "bond_dissociation_enthalpy_kcal_per_mol": 87.5}
{"substituent": "mercapto", "molecule": "CS(=O)(=O)CCCCS", "product": "[CH2]CS(C)(=O)=O + [CH2]CS", "bond_dissociation_enthalpy_kcal_per_mol": 87.5}
{"substituent": "tert-butyl", "molecule": "CC(C)(C)CCCCS(C)(=O)=O", "product": "[CH2]CC(C)(C)C + [CH2]CS(C)(=O)=O", "bond_dissociation_enthalpy_kcal_per_mol": 87.9}
{"substituent": "H", "molecule": "CCCCS(C)(=O)=O", "product": "[CH2]C + [CH2]CS(C)(=O)=O", "bond_dissociation_enthalpy_kcal_per_mol": 88.1}
{"substituent": "isopropyl", "molecule": "CC(C)CCCCS(C)(=O)=O", "product": "[CH2]CC(C)C + [CH2]CS(C)(=O)=O", "bond_dissociation_enthalpy_kcal_per_mol": 88.3}
{"substituent": "methyl", "molecule": "CCCCCS(C)(=O)=O", "product": "[CH2]CC + [CH2]CS(C)(=O)=O", "bond_dissociation_enthalpy_kcal_per_mol": 88.5}
{"substituent": "methylthio", "molecule": "CSCCCCS(C)(=O)=O", "product": "[CH2]CSC + [CH2]CS(C)(=O)=O", "bond_dissociation_enthalpy_kcal_per_mol": 88.6}
{"substituent": "benzyl", "molecule": "CS(=O)(=O)CCCCCc1ccccc1", "product": "[CH2]CS(C)(=O)=O + [CH2]CCc1ccccc1", "bond_dissociation_enthalpy_kcal_per_mol": 88.9}
{"substituent": "formyl", "molecule": "CS(=O)(=O)CCCCC=O", "product": "[CH2]CS(C)(=O)=O + [CH2]CC=O", "bond_dissociation_enthalpy_kcal_per_mol": 89.0}
{"substituent": "amino", "molecule": "CS(=O)(=O)CCCCN", "product": "[CH2]CS(C)(=O)=O + [CH2]CN", "bond_dissociation_enthalpy_kcal_per_mol": 89.2}
{"substituent": "phenyl", "molecule": "CS(=O)(=O)CCCCc1ccccc1", "product": "[CH2]CS(C)(=O)=O + [CH2]Cc1ccccc1", "bond_dissociation_enthalpy_kcal_per_mol": 89.6}
{"substituent": "cyano", "molecule": "CS(=O)(=O)CCCCC#N", "product": "[CH2]CS(C)(=O)=O + [CH2]CC#N", "bond_dissociation_enthalpy_kcal_per_mol": 90.9}

Deprotonation enthalpy

{"substituent": "nitro", "molecule": "NC(=O)CNC(=O)OC[N+](=O)[O-]", "product": "NC(=O)CNC(=O)O[CH-][N+](=O)[O-]", "deprotonation_enthalpy_kcal_per_mol": 336.7}
{"substituent": "formyl", "molecule": "NC(=O)CNC(=O)OCC=O", "product": "NC(=O)CNC(=O)O[CH-]C=O", "deprotonation_enthalpy_kcal_per_mol": 342.9}
{"substituent": "acetyl", "molecule": "CC(=O)COC(=O)NCC(N)=O", "product": "CC(=O)[CH-]OC(=O)NCC(N)=O", "deprotonation_enthalpy_kcal_per_mol": 346.4}
{"substituent": "carboxy", "molecule": "NC(=O)CNC(=O)OCC(=O)O", "product": "NC(=O)CNC(=O)O[CH-]C(=O)O", "deprotonation_enthalpy_kcal_per_mol": 351.1}
{"substituent": "methoxycarbonyl", "molecule": "COC(=O)COC(=O)NCC(N)=O", "product": "COC(=O)[CH-]OC(=O)NCC(N)=O", "deprotonation_enthalpy_kcal_per_mol": 355.2}
{"substituent": "methylsulfonyl", "molecule": "CS(=O)(=O)COC(=O)NCC(N)=O", "product": "CS(=O)(=O)[CH-]OC(=O)NCC(N)=O", "deprotonation_enthalpy_kcal_per_mol": 355.6}
{"substituent": "carbamoyl", "molecule": "NC(=O)CNC(=O)OCC(N)=O", "product": "NC(=O)[CH-]OC(=O)NCC(N)=O", "deprotonation_enthalpy_kcal_per_mol": 357.6}
{"substituent": "cyano", "molecule": "N#CCOC(=O)NCC(N)=O", "product": "N#C[CH-]OC(=O)NCC(N)=O", "deprotonation_enthalpy_kcal_per_mol": 360.7}